Calculated effects of one substituent (gas phase, 298.15 K, ±0.5 kcal/mol)

**Bond dissociation enthalpy**

substituent: molecule, product, bond dissociation enthalpy (kcal/mol)
isopropyl: C=Cc1cccc(C(C)C)n1, C=Cc1[c]ccc(C(C)C)n1 + [H], 113.1
vinyl: C=Cc1cccc(C=C)n1, C=Cc1[c]ccc(C=C)n1 + [H], 113.1
aminomethyl: C=Cc1cccc(CN)n1, C=Cc1[c]ccc(CN)n1 + [H], 113.2
methylsulfonyl: C=Cc1cccc(S(C)(=O)=O)n1, C=Cc1[c]ccc(S(C)(=O)=O)n1 + [H], 113.4
cyano: C=Cc1cccc(C#N)n1, C=Cc1[c]ccc(C#N)n1 + [H], 113.4
carboxy: C=Cc1cccc(C(=O)O)n1, C=Cc1[c]ccc(C(=O)O)n1 + [H], 113.5
cyclopropyl: C=Cc1cccc(C2CC2)n1, C=Cc1[c]ccc(C2CC2)n1 + [H], 113.5
hydroxymethyl: C=Cc1cccc(CO)n1, C=Cc1[c]ccc(CO)n1 + [H], 113.7
methylthio: C=Cc1cccc(SC)n1, C=Cc1[c]ccc(SC)n1 + [H], 113.9
mercapto: C=Cc1cccc(S)n1, C=Cc1[c]ccc(S)n1 + [H], 113.9
nitro: C=Cc1cccc([N+](=O)[O-])n1, C=Cc1[c]ccc([N+](=O)[O-])n1 + [H], 114.1
methoxy: C=Cc1cccc(OC)n1, C=Cc1[c]ccc(OC)n1 + [H], 114.4

dimethylamino: CN(C)c1ccc(C(=O)O)o1, CN(C)c1c[c]c(C(=O)O)o1 + [H], 120.2
methoxy: COc1ccc(C(=O)O)o1, COc1c[c]c(C(=O)O)o1 + [H], 120.4
tert-butyl: CC(C)(C)c1ccc(C(=O)O)o1, CC(C)(C)c1c[c]c(C(=O)O)o1 + [H], 120.5
ethyl: CCc1ccc(C(=O)O)o1, CCc1c[c]c(C(=O)O)o1 + [H], 120.6
acetamido: CC(=O)Nc1ccc(C(=O)O)o1, CC(=O)Nc1c[c]c(C(=O)O)o1 + [H], 120.6
phenyl: O=C(O)c1ccc(-c2ccccc2)o1, O=C(O)c1[c]cc(-c2ccccc2)o1 + [H], 120.7
H: 2-carboxyfuran (O=C(O)c1ccco1), O=C(O)c1[c]cco1 + [H], 120.9
bromo: O=C(O)c1ccc(Br)o1, O=C(O)c1[c]cc(Br)o1 + [H], 120.9
mercapto: O=C(O)c1ccc(S)o1, O=C(O)c1[c]cc(S)o1 + [H], 121.0
formyl: O=Cc1ccc(C(=O)O)o1, O=Cc1c[c]c(C(=O)O)o1 + [H], 121.1
nitroamino: O=C(O)c1ccc(N[N+](=O)[O-])o1, O=C(O)c1[c]cc(N[N+](=O)[O-])o1 + [H], 121.1
cyano: N#Cc1ccc(C(=O)O)o1, N#Cc1c[c]c(C(=O)O)o1 + [H], 121.8

**Proton affinity**

substituent: molecule, product, proton affinity (kcal/mol)
cyano: N#CC1CC(=O)N(O)C1, N#CC1CC(=[OH+])N(O)C1, 201.1
nitro: O=C1CC([N+](=O)[O-])CN1O, O=[N+]([O-])C1CC(=[OH+])N(O)C1, 202.1
fluoro: O=C1CC(F)CN1O, ON1CC(F)CC1=[OH+], 205.6
carboxy: O=C(O)C1CC(=O)N(O)C1, O=C(O)C1CC(=[OH+])N(O)C1, 207.8
ethynyl: C#CC1CC(=O)N(O)C1, C#CC1CC(=[OH+])N(O)C1, 208.9
methylthio: CSC1CC(=O)N(O)C1, CSC1CC(=[OH+])N(O)C1, 210.3
vinyl: C=CC1CC(=O)N(O)C1, C=CC1CC(=[OH+])N(O)C1, 210.5
dimethylamino: CN(C)C1CC(=O)N(O)C1, CN(C)C1CC(=[OH+])N(O)C1, 212.1
methoxy: COC1CC(=O)N(O)C1, COC1CC(=[OH+])N(O)C1, 212.3
ethyl: CCC1CC(=O)N(O)C1, CCC1CC(=[OH+])N(O)C1, 212.5
phenyl: O=C1CC(c2ccccc2)CN1O, ON1CC(c2ccccc2)CC1=[OH+], 212.6
benzyl: O=C1CC(Cc2ccccc2)CN1O, ON1CC(Cc2ccccc2)CC1=[OH+], 217.4